## Conformers (calculated, isolated molecules, atoms numbered as in the SMILES, hydrogens last, ±0.4 kJ/mol)

### C#Cc1ccc2c(C(C)=O)c[nH]c2c1

conformer,shape,relative energy (kJ/mol)
1,C6-C7-C8-C9 180°,0.00
2,C6-C7-C8-C9 0°,3.65

### N#CC[C@H](O)C1CCCCC1

conformer,shape,relative energy (kJ/mol)
1,C2-C3-C4-O5 68°; C3-C4-O5-H15 -71°; C3-C4-C6-C7 -53°; C4 on C6 equatorial,0.00
2,C2-C3-C4-O5 -61°; C3-C4-O5-H15 65°; C3-C4-C6-C7 64°; C4 on C6 equatorial,1.15
3,C2-C3-C4-O5 -60°; C3-C4-O5-H15 63°; C3-C4-C6-C7 59°; C4 on C6 equatorial,1.83
4,C2-C3-C4-O5 73°; C3-C4-O5-H15 -175°; C3-C4-C6-C7 -180°; C4 on C6 equatorial,3.73
5,C2-C3-C4-O5 -65°; C3-C4-O5-H15 162°; C3-C4-C6-C7 171°; C4 on C6 equatorial,7.38

### Cc1ccc(/C(=C/CO)C2CC2)cc1

conformer,shape,relative energy (kJ/mol)
1,C4-C5-C6-C7 -35°; C6-C7-C8-O9 -126°; C7-C8-O9-H23 56°; C5-C6-C10-C11 -116°,0.00
2,C4-C5-C6-C7 144°; C6-C7-C8-O9 -127°; C7-C8-O9-H23 56°; C5-C6-C10-C11 -117°,0.02
3,C4-C5-C6-C7 -35°; C6-C7-C8-O9 -133°; C7-C8-O9-H23 -172°; C5-C6-C10-C11 -48°,3.31
4,C4-C5-C6-C7 -147°; C6-C7-C8-O9 -150°; C7-C8-O9-H23 -179°; C5-C6-C10-C11 122°,4.57
5,C4-C5-C6-C7 34°; C6-C7-C8-O9 -117°; C7-C8-O9-H23 -56°; C5-C6-C10-C11 120°,5.26